# Vibrations, calculated (isolated molecules, harmonic)

## CC(=O)C/N=C/C=C/N(C)C, C8H14N2O

Harmonic vibrations (cm^-1): 31, 33, 57, 94, 118, 140, 172, 197, 212, 229, 273, 315, 338, 416, 436, 441, 482, 527, 577, 646, 796, 830, 873, 889, 955, 996, 1012, 1072, 1089, 1096, 1129, 1131, 1169, 1196, 1230, 1239, 1265, 1324, 1332, 1353, 1396, 1404, 1426, 1452, 1463, 1466, 1475, 1478, 1493, 1498, 1517, 1532, 1680, 1697, 1773, 2988, 2994, 2996, 2998, 3047, 3052, 3090, 3094, 3124, 3136, 3140, 3158, 3166, 3209
Zero-point energy: 5.806 eV
Entropy at 298.15 K (vibrations below 60 cm^-1 counted as 60): 478.0 J/(mol K)
Rotational constants (GHz): 3.455, 0.321, 0.306

## C=C[C@H]1CCC=C[C@H]1C(C)(C)C, C12H20

Harmonic vibrations (cm^-1): 74, 99, 109, 162, 203, 218, 241, 265, 280, 292, 318, 332, 355, 363, 384, 413, 461, 486, 542, 622, 652, 714, 778, 800, 828, 881, 909, 930, 946, 951, 954, 960, 980, 990, 1013, 1033, 1038, 1048, 1064, 1094, 1104, 1142, 1193, 1211, 1235, 1250, 1261, 1288, 1306, 1315, 1321, 1346, 1362, 1375, 1390, 1400, 1402, 1427, 1437, 1468, 1484, 1487, 1492, 1496, 1497, 1511, 1518, 1527, 1686, 1696, 2969, 3019, 3023, 3027, 3030, 3034, 3055, 3064, 3086, 3093, 3099, 3102, 3109, 3116, 3133, 3135, 3151, 3152, 3175, 3228
Zero-point energy: 7.948 eV
Entropy at 298.15 K (vibrations below 60 cm^-1 counted as 60): 453.3 J/(mol K)
Rotational constants (GHz): 1.247, 0.815, 0.621

## C=C[C@H]1CCC=C[C@@H]1C(C)(C)C, C12H20

Harmonic vibrations (cm^-1): 54, 65, 95, 148, 204, 228, 243, 272, 281, 312, 318, 326, 354, 378, 389, 413, 457, 497, 543, 600, 673, 722, 760, 804, 840, 896, 906, 931, 944, 951, 955, 960, 973, 1001, 1006, 1028, 1036, 1048, 1056, 1088, 1122, 1150, 1179, 1212, 1231, 1252, 1269, 1278, 1302, 1319, 1336, 1351, 1363, 1379, 1389, 1400, 1403, 1428, 1437, 1464, 1485, 1488, 1492, 1495, 1502, 1512, 1517, 1527, 1689, 1699, 2978, 3019, 3024, 3025, 3030, 3050, 3063, 3066, 3095, 3097, 3102, 3106, 3110, 3114, 3115, 3133, 3141, 3149, 3174, 3230
Zero-point energy: 7.950 eV
Entropy at 298.15 K (vibrations below 60 cm^-1 counted as 60): 459.2 J/(mol K)
Rotational constants (GHz): 1.202, 0.787, 0.611

## CCc1ccc(C#N)cn1, C8H8N2

Harmonic vibrations (cm^-1): 43, 77, 143, 182, 227, 296, 366, 406, 427, 503, 546, 569, 654, 692, 777, 800, 834, 857, 961, 993, 994, 1045, 1077, 1094, 1155, 1223, 1253, 1253, 1292, 1340, 1368, 1410, 1412, 1491, 1506, 1513, 1525, 1601, 1645, 2282, 3044, 3056, 3101, 3124, 3135, 3184, 3198, 3213
Zero-point energy: 3.898 eV
Entropy at 298.15 K (vibrations below 60 cm^-1 counted as 60): 392.3 J/(mol K)
Rotational constants (GHz): 4.438, 0.713, 0.648

## C[C@H]1Cc2cnsc2N[C@H]1S(=O)(=O)c1cc(NO)no1, C10H12N4O4S2

Harmonic vibrations (cm^-1): 27, 33, 45, 66, 100, 112, 123, 157, 177, 221, 223, 244, 260, 266, 292, 323, 335, 338, 366, 382, 405, 424, 470, 494, 528, 533, 556, 568, 590, 632, 654, 664, 678, 699, 740, 754, 774, 825, 837, 892, 898, 903, 937, 946, 963, 984, 1010, 1047, 1066, 1069, 1105, 1112, 1137, 1170, 1196, 1205, 1247, 1262, 1270, 1291, 1307, 1310, 1361, 1382, 1384, 1390, 1410, 1419, 1432, 1467, 1501, 1502, 1512, 1512, 1518, 1526, 1619, 1625, 3030, 3042, 3047, 3048, 3077, 3123, 3139, 3191, 3286, 3516, 3572, 3819
Zero-point energy: 6.428 eV
Entropy at 298.15 K (vibrations below 60 cm^-1 counted as 60): 569.6 J/(mol K)
Rotational constants (GHz): 0.371, 0.324, 0.234

## C[C@H]1Cc2cnsc2N[C@@H]1S(=O)(=O)c1cc(NO)no1, C10H12N4O4S2

Harmonic vibrations (cm^-1): 23, 31, 52, 68, 93, 112, 122, 137, 188, 200, 213, 225, 251, 270, 308, 323, 332, 344, 350, 390, 391, 462, 465, 505, 516, 526, 541, 548, 574, 638, 654, 666, 678, 714, 727, 759, 790, 832, 842, 870, 881, 903, 940, 946, 965, 986, 1002, 1011, 1074, 1076, 1090, 1111, 1120, 1160, 1180, 1211, 1250, 1257, 1278, 1290, 1303, 1328, 1359, 1378, 1389, 1400, 1404, 1420, 1421, 1460, 1497, 1504, 1508, 1510, 1517, 1523, 1613, 1625, 3040, 3050, 3052, 3085, 3096, 3118, 3126, 3189, 3304, 3525, 3600, 3818
Zero-point energy: 6.424 eV
Entropy at 298.15 K (vibrations below 60 cm^-1 counted as 60): 572.2 J/(mol K)
Rotational constants (GHz): 0.418, 0.314, 0.234